# Bond lengths and angles (calculated, isolated molecules, atoms numbered as in the SMILES, hydrogens last)

## COc1ccc([C@H]2C(=O)OC[C@@H]2N)cc1

bond	length (Å)
C1-O2	1.414
O2-C3	1.358
C3:C4	1.390
C4:C5	1.396
C5:C6	1.387
C6-C7	1.495
C7-C8	1.523
C8=O9	1.194
C8-O10	1.359
O10-C11	1.435
C11-C12	1.521
C12-N13	1.445
C6:C14	1.400
C14:C15	1.381
C15:C3	1.398
C12-C7	1.536

angle	value (degrees)
C1-O2-C3	116.9
O2-C3-C4	124.6
O2-C3-C15	115.7
C4-C3-C15	119.8
C3-C4-C5	119.3
C4-C5-C6	121.6
C5-C6-C7	120.8
C5-C6-C14	118.2
C7-C6-C14	120.9
C6-C7-C8	115.4
C6-C7-C12	115.8
C8-C7-C12	101.7
C7-C8-O9	128.7
C7-C8-O10	109.1

## COc1ccc([C@H]2C(=O)OC[C@H]2O)cc1

bond	length (Å)
C1-O2	1.415
O2-C3	1.357
C3:C4	1.397
C4:C5	1.382
C5:C6	1.400
C6-C7	1.499
C7-C8	1.524
C8=O9	1.195
C8-O10	1.354
O10-C11	1.436
C11-C12	1.517
C12-O13	1.410
C6:C14	1.390
C14:C15	1.395
C15:C3	1.391
C12-C7	1.533

angle	value (degrees)
C1-O2-C3	116.9
O2-C3-C4	115.7
O2-C3-C15	124.6
C4-C3-C15	119.7
C3-C4-C5	119.9
C4-C5-C6	121.2
C5-C6-C7	119.4
C5-C6-C14	118.2
C7-C6-C14	122.3
C6-C7-C8	116.5
C6-C7-C12	115.2
C8-C7-C12	101.8
C7-C8-O9	128.5
C7-C8-O10	109.0

## COc1ccc([C@H]2C(=O)OC[C@@H]2O)cc1

bond	length (Å)
C1-O2	1.415
O2-C3	1.358
C3:C4	1.395
C4:C5	1.384
C5:C6	1.398
C6-C7	1.496
C7-C8	1.522
C8=O9	1.193
C8-O10	1.360
O10-C11	1.435
C11-C12	1.517
C12-O13	1.406
C6:C14	1.390
C14:C15	1.393
C15:C3	1.393
C12-C7	1.528

angle	value (degrees)
C1-O2-C3	116.9
O2-C3-C4	115.8
O2-C3-C15	124.4
C4-C3-C15	119.7
C3-C4-C5	119.9
C4-C5-C6	121.2
C5-C6-C7	119.9
C5-C6-C14	118.3
C7-C6-C14	121.8
C6-C7-C8	116.4
C6-C7-C12	115.5
C8-C7-C12	101.4
C7-C8-O9	128.8
C7-C8-O10	109.0

## COc1ccc([C@H]2COC(=O)[C@@H]2NC(C)=O)cc1

bond	length (Å)
C1-O2	1.415
O2-C3	1.358
C3:C4	1.397
C4:C5	1.382
C5:C6	1.401
C6-C7	1.503
C7-C8	1.529
C8-O9	1.443
O9-C10	1.349
C10=O11	1.195
C10-C12	1.524
C12-N13	1.432
N13-C14	1.366
C14-C15	1.506
C14=O16	1.218
C6:C17	1.388
C17:C18	1.397
C18:C3	1.390
C12-C7	1.526

angle	value (degrees)
C1-O2-C3	116.8
O2-C3-C4	115.7
O2-C3-C18	124.6
C4-C3-C18	119.6
C3-C4-C5	119.8
C4-C5-C6	121.4
C5-C6-C7	118.5
C5-C6-C17	118.2
C7-C6-C17	123.3
C6-C7-C8	113.5
C6-C7-C12	118.7
C8-C7-C12	99.1
C7-C8-O9	105.2
C8-O9-C10	109.3